A relaxed molecule, calculated positions (Å). Atoms in the order of the SMILES, hydrogens last

## O=C[C@@H](/C=C/CF)[C@H]1CO1

atom  x (Å)   y (Å)   z (Å)
O1    -0.883  -2.911  -0.259
C2    -1.353  -1.805  -0.161
C3    -0.624  -0.534  -0.545
C4    -0.743  0.461   0.580
C5    0.272   1.165   1.075
C6    0.133   2.152   2.183
F7    -1.171  2.218   2.639
C8    0.789   -0.832  -0.952
C9    1.150   -1.057  -2.345
O10   1.445   0.192   -1.706
H11   -2.376  -1.657  0.229
H12   -1.162  -0.128  -1.411
H13   -1.732  0.604   0.999
H14   1.271   1.068   0.665
H15   0.765   1.877   3.028
H16   0.418   3.149   1.848
H17   1.407   -1.288  -0.187
H18   2.013   -1.667  -2.577
H19   0.381   -1.008  -3.105

Bonds of each atom but hydrogen, with their lengths:
O1: C2 1.206
C2: O1 1.206, C3 1.515, H11 1.105
C3: C2 1.515, C4 1.507, C8 1.500, H12 1.097
C4: C3 1.507, C5 1.331, H13 1.084
C5: C4 1.331, C6 1.490, H14 1.084
C6: C5 1.490, F7 1.383, H15 1.090, H16 1.090
F7: C6 1.383
C8: C3 1.500, C9 1.457, O10 1.431, H17 1.084
C9: C8 1.457, O10 1.434, H18 1.082, H19 1.082
O10: C8 1.431, C9 1.434

C3 [C@@H]: H12, C4, C8 clockwise seen from C2
C4=C5 E: C3 and C6 on opposite sides